**Bonds broken and formed (computed, gas phase, 298.15 K, bond dissociation enthalpies in kcal/mol, from a machine-learned potential, ±0.5 kcal/mol)**

Oc1cocc1C(F)(F)F + ammonia, N → Nc1cocc1C(F)(F)F + water, O
Broken: C-O in Oc1cocc1C(F)(F)F 113.5, N-H in ammonia, N 107.2
Formed: C-N in Nc1cocc1C(F)(F)F 109.0, O-H in water, O 118.6
ΔH = 220.7 - 227.6 = -6.9 kcal/mol